Proton affinities (computed, gas phase, 298.15 K, ±1.8 kJ/mol):

C1CC2CSCC2S1

ion formed: atom | proton affinity (kJ/mol)
C1CC2C[SH+]CC2S1: S | 867
C1CC2CSCC2[SH+]1: S | 865

C=CCC1CS1

C=CCC1C[SH+]1: S | 842

NC1CSC(Cl)C1

[NH3+]C1CSC(Cl)C1: N | 914
NC1C[SH+]C(Cl)C1: S | 840